Electron affinities of radicals (calculated, isolated molecules, 298.15 K, from a machine-learned potential, ±0.02 eV)

radical	anion	electron affinity (eV)
C1CSCCC2CC[N]CCC2C1	C1CSCCC2CC[N-]CCC2C1	0.908
C#Cc1ncccc1[NH]	C#Cc1ncccc1[NH-]	2.153
[O]CN1CCCO1	[O-]CN1CCCO1	2.339
O=C[CH]C(=S)OCC1CC1	O=C[CH-]C(=S)OCC1CC1	2.848
C=CB[CH]C#N	C=CB[CH-]C#N	2.983
[C]#Cc1ncccc1N	[C-]#Cc1ncccc1N	3.262
[O]C(=O)c1ccccc1-c1ccccc1	O=C([O-])c1ccccc1-c1ccccc1	3.611